# Torsional energies of CC(=O)/C=C/S (calculated, gas phase, the rest relaxed at each angle, atoms numbered as in the SMILES, hydrogens last, ±0.4 kJ/mol)

| C1-C2-C4-C5 angle (degrees) | torsional energy (kJ/mol) |
| --- | --- |
| 0 | 1.7 |
| 30 | 7.2 |
| 60 | 19.8 |
| 90 | 31.2 |
| 120 | 18.4 |
| 150 | 4.7 |
| 180 | 0.0 |
| 210 | 4.7 |
| 240 | 18.4 |
| 270 | 31.2 |
| 300 | 19.8 |
| 330 | 7.2 |